Geometry, calculated (isolated molecules, Å, at the energy minimum):

**C=CC[C@@H]1CC(=O)N1, C6H9NO**

17
C=CC[C@@H]1CC(=O)N1
H -0.82 1.44 1.98
O 0.66 -2.90 -1.70
C 0.17 1.05 0.04
C 0.78 -0.31 0.35
C 1.79 -0.85 -0.69
H -3.09 1.58 1.15
H -0.13 1.07 -1.01
H 0.94 1.81 0.19
H -2.50 1.29 -0.57
H 1.97 -0.20 -1.54
H -1.01 -1.70 0.28
H 1.14 -0.35 1.38
H 2.73 -1.23 -0.29
C -2.27 1.40 0.48
C 0.75 -1.96 -0.96
C -1.01 1.32 0.92
N -0.08 -1.45 0.00

Rotational constants (GHz): 4.811, 1.174, 1.031

**C=CC[C@@H]1NC(=O)[C@H]1[C@@H]1CO1, C8H11NO2**

22
C=CC[C@@H]1NC(=O)[C@H]1[C@@H]1CO1
O 0.45 2.08 -2.16
H 3.06 2.16 0.88
N -0.95 0.50 -1.10
C 2.18 2.50 1.41
C 0.14 1.31 -1.29
C -0.21 -1.58 0.10
H 0.27 -1.87 1.03
H -0.01 2.50 1.27
C 0.76 0.85 0.05
C -0.48 -0.08 0.16
H -2.71 -3.54 -1.33
O 1.58 1.53 2.28
H -1.72 0.27 -1.71
H 2.22 3.51 1.81
H 0.49 -1.78 -0.72
H -1.13 0.16 1.00
C 0.89 1.91 1.09
H -2.20 -2.32 0.70
C -1.48 -2.35 -0.11
H -1.08 -3.06 -2.05
C -1.77 -3.01 -1.22
H 1.69 0.31 -0.07

Rotational constants (GHz): 1.864, 0.667, 0.522

**C=CC[C@@H]1NC(=O)[C@@H]1C=C, C8H11NO**

21
C=CC[C@@H]1NC(=O)[C@@H]1C=C
O 1.06 1.18 2.80
C 1.97 0.21 -2.69
H -1.67 0.83 1.62
H -0.01 -1.76 1.36
C 0.50 1.03 1.75
H 0.02 0.89 -3.00
H -1.99 -2.77 2.32
H 2.36 0.69 -3.57
H 2.65 -0.37 -2.08
N 0.77 1.46 0.48
C -1.97 -1.72 2.10
H -0.82 -0.90 -1.41
C -0.78 0.31 1.28
C -0.88 -1.15 1.57
H -2.85 -1.13 2.34
C -0.35 0.76 -0.16
H -1.07 1.44 -0.62
H 1.54 1.98 0.10
H 0.79 -0.98 -0.68
C 0.07 -0.31 -1.15
C 0.68 0.30 -2.37

Rotational constants (GHz): 1.939, 0.900, 0.683